Bond dissociation enthalpies, calculated (isolated molecules, 298.15 K, some bonds left out, from a machine-learned potential, ±0.02 eV)

CC(=O)n1cnc(NN)n1:

bond	radicals formed	bond dissociation enthalpy (eV)
C-H	CC(=O)n1[c]nc(NN)n1 + [H]	5.174
C-H	[CH2]C(=O)n1cnc(NN)n1 + [H]	4.232
C-N	CC(=O)n1cn[c]n1 + [NH]N	4.129
C-C	[CH3] + NNc1ncn([C]=O)n1	4.070
N-H	CC(=O)n1cnc(N[NH])n1 + [H]	3.574
C-N	C[C]=O + NNC1=N[N]C=N1	3.544
N-H	CC(=O)n1cnc([N]N)n1 + [H]	3.396
N-N	CC(=O)n1cnc([NH])n1 + [NH2]	2.575

O=C1CC(Br)CN1Br:

bond	radicals formed	bond dissociation enthalpy (eV)
C-H	O=C1C[C](Br)CN1Br + [H]	4.221
C-H	O=C1[CH]C(Br)CN1Br + [H]	4.095
C-H	O=C1CC(Br)[CH]N1Br + [H]	3.914
C-Br	O=C1C[CH]CN1Br + [Br]	2.953
Br-N	O=C1CC(Br)C[N]1 + [Br]	2.352

O=C(O)C(=O)c1ncsn1:

bond	radicals formed	bond dissociation enthalpy (eV)
C-H	O=C(O)C(=O)c1n[c]sn1 + [H]	4.905
C-O	O=[C]C(=O)c1ncsn1 + [OH]	4.340
C-C	O=[C]C(=O)O + [c]1ncsn1	4.078
C-C	O=[C]O + O=[C]c1ncsn1	3.400